Conformers of CC#CC[C@](N)(C#N)CN, calculated (gas phase, atoms numbered as in the SMILES, hydrogens last, from a machine-learned potential, ±0.4 kJ/mol)

conformer	shape	relative energy (kJ/mol)
1	C3-C4-C5-N6 61°; C4-C5-N6-H16 175°; C4-C5-C9-N10 180°; C5-C9-N10-H20 -78°	0.0
2	C3-C4-C5-N6 60°; C4-C5-N6-H16 -173°; C4-C5-C9-N10 63°; C5-C9-N10-H20 74°	3.5
3	C3-C4-C5-N6 -63°; C4-C5-N6-H16 -69°; C4-C5-C9-N10 179°; C5-C9-N10-H20 162°	5.6
4	C3-C4-C5-N6 60°; C4-C5-N6-H16 -52°; C4-C5-C9-N10 -61°; C5-C9-N10-H20 -45°	5.8
5	C3-C4-C5-N6 -174°; C4-C5-N6-H16 -174°; C4-C5-C9-N10 -56°; C5-C9-N10-H20 -46°	6.3